# Geometry (computed, gas phase, Å, at the energy minimum)

## CP(C)[C@H]1CC[C@H](O)[C@@H]2c3ccccc3CN(P(C)C)[C@H]21, C17H27NOP2

48
C17H27NOP2
H -2.076 -2.253 -1.167
N -1.128 -0.477 0.964
H -2.898 2.311 -2.767
H -3.532 -1.654 -0.335
H 0.402 -3.080 1.718
C 1.657 -0.164 1.297
H -0.768 -4.233 1.069
H -3.635 3.391 -1.569
H 2.867 0.796 -1.020
H -0.247 -0.332 -3.009
O 2.086 -1.012 -1.643
C -2.693 -2.345 -0.271
H 0.870 1.482 0.250
H -1.232 4.503 -1.128
H 3.655 -0.537 0.578
H 4.459 -1.446 2.714
C 1.271 -0.736 3.615
H 0.070 -3.127 -0.029
C -0.238 0.670 -2.572
H -0.125 -1.179 -0.725
C 2.972 -0.601 1.416
C -3.184 2.410 -1.718
C 3.436 -1.108 2.630
H -0.686 1.274 2.017
C -1.078 0.625 -1.288
H 0.260 3.627 -0.820
P -1.745 2.227 -0.588
C 0.806 -0.230 2.409
H -0.696 1.332 -3.310
C 2.588 -1.175 3.728
H 1.792 0.906 -3.264
H 1.288 2.146 -2.130
H -3.087 -3.361 -0.231
C -0.707 3.565 -1.317
C -0.373 -3.221 0.965
C -0.616 0.193 2.164
C 1.894 0.333 -1.213
H -2.004 0.088 -1.512
H 2.948 -1.571 4.667
H 0.602 -0.796 4.464
P -1.757 -2.039 1.272
H -1.255 -0.070 3.006
C -0.337 -0.221 -0.244
H -3.933 1.655 -1.481
H 2.403 -1.526 -0.895
C 1.220 1.081 -2.352
H -0.558 3.465 -2.393
C 1.039 0.414 0.051

Rotational constants (GHz): 0.370, 0.229, 0.194

## CP(C)[C@H]1CC[C@@H](O)[C@H]2c3ccccc3CN(P(C)C)[C@H]21, C17H27NOP2

48
C17H27NOP2
H -3.929 0.708 1.875
H 0.318 1.896 1.722
C 1.006 -0.560 2.681
H 3.527 4.792 -0.231
C -0.429 0.479 0.305
C -2.752 -2.820 1.328
C 0.738 1.248 0.945
P -2.741 -1.085 0.729
H -1.045 -0.901 -3.613
H 1.734 -2.657 -1.479
H 1.886 2.441 -3.411
C -1.569 -1.427 -2.815
H -1.170 1.216 -0.044
H 1.827 -0.663 -0.016
H 0.656 -3.398 -2.664
N 0.103 -0.229 -0.879
H 0.622 0.089 3.475
H -1.436 0.340 2.123
C 2.784 3.706 -1.931
H -1.913 -2.387 -3.203
C 1.985 2.653 -2.353
H -2.443 -0.856 -2.506
H 1.348 -1.804 -2.988
H 3.307 4.314 -2.656
C 0.420 0.742 -1.924
C 1.727 0.298 1.649
C 1.310 1.855 -1.429
H -0.668 -1.899 2.842
C 1.439 2.114 -0.067
H 2.480 0.909 2.153
H 0.236 -2.076 1.353
H -3.532 -0.591 3.019
C -3.868 -0.372 2.003
C -1.120 -0.388 1.365
H 0.917 0.233 -2.749
P -0.518 -1.764 -1.350
H -0.505 1.181 -2.326
H -1.998 -3.398 0.799
H 2.339 3.382 1.409
C -0.149 -1.341 2.062
H -4.868 -0.783 1.867
C 0.949 -2.452 -2.207
C 2.242 3.178 0.350
C 2.910 3.972 -0.570
O 2.432 -0.516 0.726
H -3.732 -3.239 1.099
H -2.587 -2.898 2.403
H 1.730 -1.240 3.130

Rotational constants (GHz): 0.423, 0.206, 0.178

## c1snc2c1CC[C@H]1CCCC[C@H]1C2, C12H17NS

31
C12H17NS
H 2.020 2.035 -1.974
H -0.541 1.403 0.688
C 1.350 1.666 -1.197
H -1.844 0.047 2.292
C -0.586 0.317 0.565
S 3.904 1.748 1.860
C 0.712 0.352 -1.645
C -0.605 0.014 -0.943
H -1.389 0.648 -1.375
N 2.696 0.680 2.179
H 0.456 -0.422 2.320
H -2.711 0.454 0.820
C -0.976 -1.442 -1.229
C 0.654 -0.260 1.260
C 2.145 1.526 0.074
C -2.272 -1.868 -0.552
H 0.574 2.427 -1.074
H 0.528 0.382 -2.721
C 3.304 2.207 0.341
H -1.410 -2.246 1.383
H 0.914 -1.236 0.844
H -2.474 -2.920 -0.757
C -2.193 -1.617 0.949
H 1.429 -0.458 -1.482
H -0.165 -2.091 -0.882
C 1.844 0.653 1.168
H -3.107 -1.295 -0.968
H -1.041 -1.586 -2.310
C -1.889 -0.149 1.219
H -3.128 -1.899 1.434
H 3.802 2.929 -0.286

Rotational constants (GHz): 1.460, 0.372, 0.322

## c1snc2c1CC[C@H]1CCCC[C@@H]1C2, C12H17NS

31
C12H17NS
S 4.025 2.156 1.059
H 0.197 -2.460 1.675
H -1.290 -1.536 1.773
H -2.980 -1.663 -0.165
H 0.452 3.302 -1.069
H -0.420 2.710 0.330
H -2.177 -0.276 -2.057
N 3.059 0.976 1.681
H -1.681 -3.645 0.555
H 0.649 0.865 -1.848
C 1.642 2.171 0.266
H 0.999 -1.060 -0.173
H 1.196 -0.520 2.344
C 1.841 1.101 1.185
H -0.413 -3.249 -0.593
H -0.705 -1.224 -2.148
H -2.620 -2.670 -1.557
C -1.468 -0.850 -1.457
C -0.170 1.248 -1.232
C 2.812 2.860 0.097
C 0.769 0.145 1.594
C -1.182 -2.815 0.053
H -0.931 1.617 -1.924
C -0.794 0.088 -0.451
C 0.175 -0.693 0.452
H 2.994 3.718 -0.530
H -0.046 0.696 2.077
C -2.167 -2.030 -0.799
H -1.577 0.501 0.200
C -0.526 -1.902 1.077
C 0.337 2.439 -0.413

Rotational constants (GHz): 1.458, 0.360, 0.307

## COC(=O)CC(=S)CCO, C6H10O3S

20
C6H10O3S
H -1.292 3.080 1.472
H -1.610 2.205 -0.029
H 2.131 -0.538 0.091
H -0.805 -2.801 -2.077
H 0.649 3.227 0.049
C -0.184 -3.241 -1.302
H 0.981 -0.126 1.385
O -1.071 -1.089 -0.117
C 1.121 -0.197 0.307
C -1.030 2.193 0.897
O 0.720 -2.254 -0.780
H -1.466 0.313 1.106
H 1.032 2.243 1.483
O -1.355 1.075 1.691
C 0.893 1.156 -0.346
H 0.447 -4.022 -1.709
C 0.465 2.278 0.550
C 0.130 -1.208 -0.213
H -0.816 -3.627 -0.507
S 1.058 1.333 -1.951

Rotational constants (GHz): 1.520, 0.835, 0.615

## C=C[C@H](O/C=C/C(C)=O)C1CCC1, C11H16O2

29
C11H16O2
H 3.477 1.676 -0.746
C -0.249 1.892 -1.983
H 2.810 0.274 -1.599
H -4.074 -0.319 -0.804
H 4.554 0.152 0.920
C -3.829 -1.088 1.198
C 3.924 -0.347 0.186
C 3.086 0.670 -0.620
C -2.478 -0.642 1.548
H 0.067 2.553 -0.011
H -0.542 2.858 -2.366
H -5.237 -1.570 -0.317
O -0.304 0.026 0.965
H 0.475 -0.365 -0.913
H 2.615 -1.105 1.883
O -4.644 -1.325 2.072
C -4.200 -1.255 -0.260
C 2.613 -0.859 0.825
H -3.567 -2.006 -0.733
C 0.089 1.721 -0.706
H 4.526 -1.059 -0.372
H 2.197 -1.698 0.265
H 1.994 1.204 1.199
H -0.232 1.064 -2.680
C -1.549 -0.355 0.627
C 0.536 0.411 -0.140
H -1.750 -0.422 -0.437
H -2.255 -0.551 2.602
C 1.943 0.465 0.398

Rotational constants (GHz): 1.544, 0.332, 0.291